**Calculated conformers (isolated molecules, atoms numbered as in the SMILES, hydrogens last, ±0.4 kJ/mol)**

CP(C)[C@@H](C(=O)Nc1ccccc1)N(CB(O)O)c1ccoc1

conformer  shape                                                                                       ΔE (kJ/mol)
1          C1-P2-C4-C5 61°; P2-C4-C5-O6 -94°; C4-C5-N7-C8 178°; C5-N7-C8-C9 0°; P2-C4-N14-C15 -41°     0.0
2          C1-P2-C4-C5 180°; P2-C4-C5-O6 -32°; C4-C5-N7-C8 179°; C5-N7-C8-C9 176°; P2-C4-N14-C15 106°  6.7
3          C1-P2-C4-C5 73°; P2-C4-C5-O6 -45°; C4-C5-N7-C8 179°; C5-N7-C8-C9 6°; P2-C4-N14-C15 -48°     7.6
4          C1-P2-C4-C5 157°; P2-C4-C5-O6 37°; C4-C5-N7-C8 9°; C5-N7-C8-C9 61°; P2-C4-N14-C15 -72°      26.1
5          C1-P2-C4-C5 165°; P2-C4-C5-O6 39°; C4-C5-N7-C8 -168°; C5-N7-C8-C9 0°; P2-C4-N14-C15 162°    35.5

NC(=S)CB(O)O

conformer  shape                                                                                                                       ΔE (kJ/mol)
1          H8-N1-C2-S3 1°; N1-C2-C4-B5 120°; C2-C4-B5-O6 35°; C4-B5-O6-H12 -2°; C4-B5-O7-H13 -177°                                     0.0
2          H8-N1-C2-S3 179°; N1-C2-C4-B5 -116°; C2-C4-B5-O6 148°; C4-B5-O6-H12 -3°; C4-B5-O7-H13 1°                                    15.0
3          H8-N1-C2-S3 165°; N1-C2-C4-B5 61°; C2-C4-B5-O6 129°; C4-B5-O6-H12 178°; C4-B5-O7-H13 -180°; hydrogen bond N1-H···O7 2.23 Å  30.0

O=C(CCC(=O)C1CC1)B(O)O

conformer  shape                                                                                                                      ΔE (kJ/mol)
1          O1-C2-C3-C4 -43°; C2-C3-C4-C5 -60°; C3-C4-C5-O6 4°; C4-C5-C7-C8 -145°; O1-C2-B10-O11 5°; hydrogen bond O11-H···O1 2.27 Å   0.0
2          O1-C2-C3-C4 74°; C2-C3-C4-C5 77°; C3-C4-C5-O6 4°; C4-C5-C7-C8 -147°; O1-C2-B10-O11 21°; hydrogen bond O12-H···O6 1.88 Å    1.7
3          O1-C2-C3-C4 110°; C2-C3-C4-C5 176°; C3-C4-C5-O6 -4°; C4-C5-C7-C8 -146°; O1-C2-B10-O11 0°; hydrogen bond O11-H···O1 2.25 Å  8.4
4          O1-C2-C3-C4 -124°; C2-C3-C4-C5 59°; C3-C4-C5-O6 88°; C4-C5-C7-C8 129°; O1-C2-B10-O11 2°; hydrogen bond O11-H···O1 2.22 Å   14.8
5          O1-C2-C3-C4 -67°; C2-C3-C4-C5 -60°; C3-C4-C5-O6 6°; C4-C5-C7-C8 -141°; O1-C2-B10-O11 25°                                   29.9

O=C(O)C/C=C/[C@@H](O)CF

conformer  shape                                                                                    ΔE (kJ/mol)
1          O1-C2-O3-H11 0°; O1-C2-C4-C5 15°; C2-C4-C5-C6 130°; C5-C6-C7-O8 133°; C6-C7-O8-H17 171°  0.0
2          O1-C2-O3-H11 0°; O1-C2-C4-C5 -7°; C2-C4-C5-C6 -124°; C5-C6-C7-O8 0°; C6-C7-O8-H17 176°   0.2
3          O1-C2-O3-H11 0°; O1-C2-C4-C5 11°; C2-C4-C5-C6 127°; C5-C6-C7-O8 6°; C6-C7-O8-H17 66°     2.5
4          O1-C2-O3-H11 0°; O1-C2-C4-C5 -9°; C2-C4-C5-C6 -126°; C5-C6-C7-O8 118°; C6-C7-O8-H17 72°  2.7
5          O1-C2-O3-H11 0°; O1-C2-C4-C5 4°; C2-C4-C5-C6 124°; C5-C6-C7-O8 117°; C6-C7-O8-H17 -51°   3.0

C[S@@](=O)C[C@@H]([SiH3])CN

conformer  shape                                                                                                       ΔE (kJ/mol)
1          C1-S2-C4-C5 -179°; S2-C4-C5-Si6 -57°; C4-C5-C7-N8 -90°; C5-C7-N8-H20 -163°; hydrogen bond N8-H···O3 2.06 Å  0.0
2          C1-S2-C4-C5 -46°; S2-C4-C5-Si6 173°; C4-C5-C7-N8 79°; C5-C7-N8-H20 164°; hydrogen bond N8-H···O3 1.97 Å     0.2
3          C1-S2-C4-C5 -167°; S2-C4-C5-Si6 174°; C4-C5-C7-N8 -172°; C5-C7-N8-H20 -70°                                  0.2
4          C1-S2-C4-C5 175°; S2-C4-C5-Si6 -69°; C4-C5-C7-N8 48°; C5-C7-N8-H20 158°; hydrogen bond N8-H···O3 2.22 Å     1.2
5          C1-S2-C4-C5 -168°; S2-C4-C5-Si6 175°; C4-C5-C7-N8 -69°; C5-C7-N8-H20 76°                                    2.7

C[S@@](=O)C[C@H]([SiH3])CN

conformer  shape                                                                                                      ΔE (kJ/mol)
1          C1-S2-C4-C5 171°; S2-C4-C5-Si6 174°; C4-C5-C7-N8 59°; C5-C7-N8-H20 -84°; hydrogen bond N8-H···O3 2.27 Å    0.0
2          C1-S2-C4-C5 -172°; S2-C4-C5-Si6 59°; C4-C5-C7-N8 -58°; C5-C7-N8-H20 -72°                                   4.2
3          C1-S2-C4-C5 174°; S2-C4-C5-Si6 -170°; C4-C5-C7-N8 -81°; C5-C7-N8-H20 80°; hydrogen bond N8-H···O3 2.04 Å   6.5
4          C1-S2-C4-C5 -170°; S2-C4-C5-Si6 -72°; C4-C5-C7-N8 -59°; C5-C7-N8-H20 176°                                  8.7
5          C1-S2-C4-C5 170°; S2-C4-C5-Si6 -167°; C4-C5-C7-N8 -76°; C5-C7-N8-H20 -56°; hydrogen bond N8-H···O3 2.05 Å  8.8